## Enthalpies of isomers (calculated, isolated molecules, 298.15 K)

### C12H19F3N2O (±0.3 kcal/mol)

{"isomer": "FC(F)(F)O[C@@H]1CCC[C@@H]2[C@@H]3NCC[C@@H]3CN[C@H]21", "enthalpy_above_the_lowest_of_these_kcal_per_mol": 0.0}
{"isomer": "FC(F)(F)O[C@@H]1CCC[C@@H]2[C@@H]3NCC[C@H]3CN[C@@H]21", "enthalpy_above_the_lowest_of_these_kcal_per_mol": 2.7}
{"isomer": "FC(F)(F)O[C@@H]1CCC[C@@H]2[C@H]1NC[C@@H]1CCN[C@@H]12", "enthalpy_above_the_lowest_of_these_kcal_per_mol": 6.8}
{"isomer": "FC(F)(F)O[C@@H]1CCC[C@@H]2[C@@H]3NCC[C@H]3CN[C@H]21", "enthalpy_above_the_lowest_of_these_kcal_per_mol": 9.4}

### C15H28N4O3S (±1 kcal/mol)

{"isomer": "O=C(O[C@@H]1SCN(CCO)[C@@H]2CCCCNC[C@@H]12)[C@@H]1CNCN1", "enthalpy_above_the_lowest_of_these_kcal_per_mol": 0.0}
{"isomer": "CC(=O)N([C@@H]1CNS[C@@H]1N[C@@H](O)[C@H]1N[C@@H]2CC[C@@H]2O1)C(C)(C)C", "enthalpy_above_the_lowest_of_these_kcal_per_mol": 9.4}

### C13H19N3O5S (±0.3 kcal/mol)

{"isomer": "COC(=O)Cc1ncc(O[C@@]2(N)CNC[C@]2(CO)C(C)=O)s1", "enthalpy_above_the_lowest_of_these_kcal_per_mol": 0.0}
{"isomer": "COC(=O)Cc1ncc(O[C@@]2(N)CNC[C@@]2(CO)C(C)=O)s1", "enthalpy_above_the_lowest_of_these_kcal_per_mol": 2.1}

### C15H16N4O (±0.3 kcal/mol)

{"isomer": "O/N=C/C1(/N=C/c2ccc3cnncc3c2)CCCC1", "enthalpy_above_the_lowest_of_these_kcal_per_mol": 0.0}
{"isomer": "O/N=C\\C1(/N=C/c2ccc3cnncc3c2)CCCC1", "enthalpy_above_the_lowest_of_these_kcal_per_mol": 1.2}
{"isomer": "O/N=C/C1(/N=C\\c2ccc3cnncc3c2)CCCC1", "enthalpy_above_the_lowest_of_these_kcal_per_mol": 7.3}
{"isomer": "O/N=C\\C1(/N=C\\c2ccc3cnncc3c2)CCCC1", "enthalpy_above_the_lowest_of_these_kcal_per_mol": 9.2}